Electron affinities of radicals (computed, gas phase, 298.15 K, ±1.8 kJ/mol)

radical         anion            electron affinity (kJ/mol)
CC(F)B([O])O    CC(F)B([O-])O    308.3
C[C](F)C(N)=O   C[C-](F)C(N)=O   121.5
CC(F)C([NH])=O  CC(F)C([NH-])=O  296.9
CC(F)[CH]C#N    CC(F)[CH-]C#N    200.1